Reaction energies, computed (isolated molecules, 298.15 K, from a machine-learned potential, ±2 kJ/mol):

reaction                                          type                                           reaction enthalpy (kJ/mol)
N#CC=CC=N + water, O → N#CCC(O)C=N                addition of water to the C=C bond              -42.7
N#CC=CC=N + hydrogen chloride, Cl → N#CC(Cl)CC=N  addition of hydrogen chloride to the C=C bond  -27.1